Bond lengths and angles, computed (isolated molecules, atoms numbered as in the SMILES, hydrogens last)

CC(C)(C)/C=C\C(=O)OCC=O

bond: length (Å)
C1-C2: 1.531
C2-C3: 1.532
C2-C4: 1.532
C2-C5: 1.514
C5=C6: 1.343
C6-C7: 1.472
C7=O8: 1.208
C7-O9: 1.356
O9-C10: 1.425
C10-C11: 1.513
C11=O12: 1.203

angle: value (degrees)
C1-C2-C3: 108.6
C1-C2-C4: 108.4
C1-C2-C5: 107.5
C3-C2-C4: 110.5
C3-C2-C5: 110.5
C4-C2-C5: 111.3
C2-C5-C6: 132.3
C5-C6-C7: 128.2
C6-C7-O8: 128.7
C6-C7-O9: 109.6
O8-C7-O9: 121.7
C7-O9-C10: 113.8
O9-C10-C11: 111.8
C10-C11-O12: 122.1

CC(C)(C)/C=C/C(=O)OCCC(=O)O

bond: length (Å)
C1-C2: 1.532
C2-C3: 1.532
C2-C4: 1.523
C2-C5: 1.501
C5=C6: 1.335
C6-C7: 1.476
C7=O8: 1.207
C7-O9: 1.349
O9-C10: 1.434
C10-C11: 1.514
C11-C12: 1.500
C12=O13: 1.203
C12-O14: 1.347

angle: value (degrees)
C1-C2-C3: 109.1
C1-C2-C4: 109.6
C1-C2-C5: 108.0
C3-C2-C4: 109.6
C3-C2-C5: 107.9
C4-C2-C5: 112.6
C2-C5-C6: 126.9
C5-C6-C7: 120.0
C6-C7-O8: 126.1
C6-C7-O9: 110.5
O8-C7-O9: 123.4
C7-O9-C10: 115.4
O9-C10-C11: 110.4
C10-C11-C12: 111.1